**Computed reaction thermochemistry (gas phase, 298.15 K, ±2 kJ/mol)**

| reaction | reaction enthalpy (kJ/mol) | Gibbs energy of reaction (kJ/mol) | log10 K |
| --- | --- | --- | --- |
| O=C(O)C(Cl)CSSCO + hydrogen chloride, Cl = O=C(O)CCSSCO + chlorine, ClCl | 89.2 | 92.0 | -16.1 |
| O=C(O)CCSSC(O)Cl + hydrogen chloride, Cl = O=C(O)CCSSCO + chlorine, ClCl | 118.4 | 119.0 | -20.8 |
| CNC(=O)CCSSCO + water, O = O=C(O)CCSSCO + methylamine, CN | 30.8 | 29.1 | -5.1 |
| O=CSSCCC(=O)O + hydrogen, [H][H] = O=C(O)CCSSCO | -70.8 | -31.3 | 5.5 |
| CN=CCSSCCF + water, O = O=CCSSCCF + methylamine, CN | 24.6 | 18.5 | -3.2 |
| acetaldehyde, CC=O + CSSCCF = O=CCSSCCF + methane, C | -7.2 | 3.1 | -0.5 |
| ON=CCSSCCF + water, O = O=CCSSCCF + hydroxylamine, NO | 55.7 | 48.0 | -8.4 |
| OCCSSCCF = O=CCSSCCF + hydrogen, [H][H] | 81.5 | 43.5 | -7.6 |
| O=CCSSC[N+](=O)[O-] + hydrogen, [H][H] = O=[N+]([O-])CSSCCO | -81.1 | -44.7 | 7.8 |
| O=[N+]([O-])C(Cl)SSCCO + hydrogen chloride, Cl = O=[N+]([O-])CSSCCO + chlorine, ClCl | 91.0 | 89.3 | -15.6 |
| CCSSC[N+](=O)[O-] + methanol, CO = O=[N+]([O-])CSSCCO + methane, C | -26.5 | -15.5 | 2.7 |
| O=[N+]([O-])CSSCC(O)Cl + hydrogen chloride, Cl = O=[N+]([O-])CSSCCO + chlorine, ClCl | 136.8 | 132.1 | -23.1 |
| O=[N+]([O-])CCCCBr = C=CCC[N+](=O)[O-] + hydrogen bromide, Br | 73.9 | 26.5 | -4.6 |
| CCCC[N+](=O)[O-] = C=CCC[N+](=O)[O-] + hydrogen, [H][H] | 128.5 | 92.2 | -16.1 |
| 1-butene, C=CCC + nitromethane, C[N+](=O)[O-] = C=CCC[N+](=O)[O-] + methane, C | -20.1 | -9.4 | 1.7 |
| C=CC(Cl)C[N+](=O)[O-] + hydrogen chloride, Cl = C=CCC[N+](=O)[O-] + chlorine, ClCl | 116.8 | 114.3 | -20.0 |